Relaxed molecules, calculated positions (pm). Atoms in no particular order

Positions:
H1 -137.9 22.4 162.4
H2 -165.7 195.4 140.4
C3 -84.7 -162.3 -261.0
C4 115.5 25.2 84.2
H5 162.6 39.2 182.5
H6 1.7 18.1 -166.3
S7 -54.0 -323.0 -63.3
C8 -90.1 120.2 161.8
H9 146.5 260.9 -26.0
H10 -111.8 -123.3 -357.8
C11 1.2 -160.4 -44.8
H12 193.1 36.7 7.8
C13 64.6 -117.5 77.9
H14 -153.6 -370.4 -279.7
S15 86.5 -218.5 204.7
N16 12.5 125.0 58.8
C17 -22.5 -86.8 -159.3
H18 -3.9 331.3 34.7
H19 -48.9 139.1 262.0
C20 73.1 256.9 54.4
C21 -107.6 -291.8 -222.1
H22 123.3 283.0 148.8

SMILES: CN(C)CC(=S)c1cccs1


Positions:
H1 117.2 134.5 15.4
H2 39.7 -292.8 -79.7
O3 108.6 -97.1 -80.2
H4 39.9 -213.3 -238.0
H5 -167.7 151.6 -47.0
H6 -145.8 44.8 153.0
C7 94.0 -224.7 -144.5
C8 -25.5 198.4 241.8
C9 -5.9 -34.4 -54.9
N10 14.5 256.6 333.4
C11 16.4 96.0 13.5
C12 -74.4 122.3 129.2
N13 -90.4 194.6 3.3
H14 194.8 -260.0 -162.0
O15 -115.5 -76.5 -83.0

SMILES: COC(=O)[C@H]1N[C@@H]1C#N


Positions:
H1 -188.0 16.1 150.1
H2 192.0 -235.0 47.8
H3 197.0 -44.0 267.6
H4 135.4 -100.0 -52.1
H5 56.6 58.5 296.8
O6 -50.1 97.6 -376.6
N7 -45.7 130.8 -259.4
H8 -124.9 -54.8 -202.7
C9 -89.2 66.6 -29.0
O10 -48.1 181.7 21.9
H11 47.1 -254.1 -50.2
O12 -3.7 242.5 -222.0
H13 -197.8 -107.5 24.5
P14 3.6 -131.1 155.1
H15 -20.6 236.9 -55.1
H16 144.6 71.9 143.6
C17 -90.2 38.4 -162.0
C18 -132.2 -33.9 70.9
C19 110.6 2.6 220.4
C20 103.6 -183.3 10.4

SMILES: CP(C)C/C(O)=C/[N+](=O)[O-]


Positions:
N1 8.1 -92.9 -103.3
H2 186.8 220.7 184.4
C3 100.8 -44.7 -9.1
C4 302.0 -90.3 117.3
H5 17.2 151.6 21.7
H6 383.2 -157.3 142.6
H7 -162.7 -171.1 -268.4
C8 -111.7 -46.6 -102.1
H9 443.1 3.1 312.8
N10 394.5 77.6 265.9
H11 -568.3 127.6 -128.3
C12 -401.2 45.8 -142.3
C13 -331.4 -56.7 -222.0
C14 -204.0 -95.5 -203.0
C15 207.0 -128.9 24.2
H16 -147.6 25.6 -29.3
C17 191.3 121.6 141.3
O18 -528.9 59.4 -184.2
H19 365.4 149.1 330.5
O20 -356.3 111.6 -51.6
C21 295.1 35.5 177.6
H22 -389.8 -101.6 -300.9
H23 212.6 -225.7 -23.3
C24 95.2 82.1 49.6

SMILES: Nc1ccc(/N=C/C=C\C(=O)O)cc1